Bond lengths and angles, computed (gas phase, atoms numbered as in the SMILES, hydrogens last)

**C[S@](=O)/C=N/CF**

{"bond": "C1-S2", "length_angstrom": 1.796}
{"bond": "S2=O3", "length_angstrom": 1.479}
{"bond": "S2-C4", "length_angstrom": 1.804}
{"bond": "C4=N5", "length_angstrom": 1.261}
{"bond": "N5-C6", "length_angstrom": 1.427}
{"bond": "C6-F7", "length_angstrom": 1.381}

{"angle": "C1-S2-O3", "value_degrees": 108.2}
{"angle": "C1-S2-C4", "value_degrees": 96.0}
{"angle": "O3-S2-C4", "value_degrees": 105.7}
{"angle": "S2-C4-N5", "value_degrees": 121.1}
{"angle": "C4-N5-C6", "value_degrees": 119.5}
{"angle": "N5-C6-F7", "value_degrees": 114.0}

**C[C@H]1C[C@H]([N+](=O)[O-])CO1**

{"bond": "C1-C2", "length_angstrom": 1.505}
{"bond": "C2-C3", "length_angstrom": 1.527}
{"bond": "C3-C4", "length_angstrom": 1.526}
{"bond": "C4-N5", "length_angstrom": 1.497}
{"bond": "N5=O6", "length_angstrom": 1.221}
{"bond": "N5-O7", "length_angstrom": 1.221}
{"bond": "C4-C8", "length_angstrom": 1.548}
{"bond": "C8-O9", "length_angstrom": 1.409}
{"bond": "O9-C2", "length_angstrom": 1.427}

{"angle": "C1-C2-C3", "value_degrees": 115.3}
{"angle": "C1-C2-O9", "value_degrees": 109.1}
{"angle": "C3-C2-O9", "value_degrees": 103.0}
{"angle": "C2-C3-C4", "value_degrees": 103.4}
{"angle": "C3-C4-N5", "value_degrees": 112.3}
{"angle": "C3-C4-C8", "value_degrees": 103.6}
{"angle": "N5-C4-C8", "value_degrees": 108.6}
{"angle": "C4-N5-O6", "value_degrees": 117.7}
{"angle": "C4-N5-O7", "value_degrees": 117.1}
{"angle": "O6-N5-O7", "value_degrees": 125.2}
{"angle": "C4-C8-O9", "value_degrees": 105.6}
{"angle": "C8-O9-C2", "value_degrees": 106.1}

**C[C@H]1C[C@@H]([N+](=O)[O-])CO1**

{"bond": "C1-C2", "length_angstrom": 1.507}
{"bond": "C2-C3", "length_angstrom": 1.546}
{"bond": "C3-C4", "length_angstrom": 1.520}
{"bond": "C4-N5", "length_angstrom": 1.510}
{"bond": "N5=O6", "length_angstrom": 1.222}
{"bond": "N5-O7", "length_angstrom": 1.218}
{"bond": "C4-C8", "length_angstrom": 1.526}
{"bond": "C8-O9", "length_angstrom": 1.407}
{"bond": "O9-C2", "length_angstrom": 1.429}

{"angle": "C1-C2-C3", "value_degrees": 114.6}
{"angle": "C1-C2-O9", "value_degrees": 108.6}
{"angle": "C3-C2-O9", "value_degrees": 105.4}
{"angle": "C2-C3-C4", "value_degrees": 104.2}
{"angle": "C3-C4-N5", "value_degrees": 112.8}
{"angle": "C3-C4-C8", "value_degrees": 102.9}
{"angle": "N5-C4-C8", "value_degrees": 107.6}
{"angle": "C4-N5-O6", "value_degrees": 115.2}
{"angle": "C4-N5-O7", "value_degrees": 119.6}
{"angle": "O6-N5-O7", "value_degrees": 125.2}
{"angle": "C4-C8-O9", "value_degrees": 104.1}
{"angle": "C8-O9-C2", "value_degrees": 106.5}

**NC(=O)[C@]1(C(F)F)O[C@H]1N**

{"bond": "N1-C2", "length_angstrom": 1.349}
{"bond": "C2=O3", "length_angstrom": 1.216}
{"bond": "C2-C4", "length_angstrom": 1.512}
{"bond": "C4-C5", "length_angstrom": 1.508}
{"bond": "C5-F6", "length_angstrom": 1.357}
{"bond": "C5-F7", "length_angstrom": 1.355}
{"bond": "C4-O8", "length_angstrom": 1.427}
{"bond": "O8-C9", "length_angstrom": 1.457}
{"bond": "C9-N10", "length_angstrom": 1.396}
{"bond": "C9-C4", "length_angstrom": 1.466}

{"angle": "N1-C2-O3", "value_degrees": 125.5}
{"angle": "N1-C2-C4", "value_degrees": 113.8}
{"angle": "O3-C2-C4", "value_degrees": 120.6}
{"angle": "C2-C4-C5", "value_degrees": 111.3}
{"angle": "C2-C4-O8", "value_degrees": 116.4}
{"angle": "C2-C4-C9", "value_degrees": 118.3}
{"angle": "C5-C4-O8", "value_degrees": 117.0}
{"angle": "C5-C4-C9", "value_degrees": 124.1}
{"angle": "O8-C4-C9", "value_degrees": 60.5}
{"angle": "C4-C5-F6", "value_degrees": 111.6}
{"angle": "C4-C5-F7", "value_degrees": 108.4}
{"angle": "F6-C5-F7", "value_degrees": 106.8}
{"angle": "C4-O8-C9", "value_degrees": 61.1}
{"angle": "O8-C9-N10", "value_degrees": 121.4}

**NC(=O)[C@]1(C(F)F)O[C@@H]1N**

{"bond": "N1-C2", "length_angstrom": 1.356}
{"bond": "C2=O3", "length_angstrom": 1.214}
{"bond": "C2-C4", "length_angstrom": 1.509}
{"bond": "C4-C5", "length_angstrom": 1.508}
{"bond": "C5-F6", "length_angstrom": 1.356}
{"bond": "C5-F7", "length_angstrom": 1.353}
{"bond": "C4-O8", "length_angstrom": 1.426}
{"bond": "O8-C9", "length_angstrom": 1.457}
{"bond": "C9-N10", "length_angstrom": 1.398}
{"bond": "C9-C4", "length_angstrom": 1.463}

{"angle": "N1-C2-O3", "value_degrees": 125.0}
{"angle": "N1-C2-C4", "value_degrees": 114.3}
{"angle": "O3-C2-C4", "value_degrees": 120.6}
{"angle": "C2-C4-C5", "value_degrees": 112.5}
{"angle": "C2-C4-O8", "value_degrees": 116.9}
{"angle": "C2-C4-C9", "value_degrees": 120.2}
{"angle": "C5-C4-O8", "value_degrees": 115.9}
{"angle": "C5-C4-C9", "value_degrees": 121.0}
{"angle": "O8-C4-C9", "value_degrees": 60.6}
{"angle": "C4-C5-F6", "value_degrees": 108.7}
{"angle": "C4-C5-F7", "value_degrees": 110.4}
{"angle": "F6-C5-F7", "value_degrees": 107.4}
{"angle": "C4-O8-C9", "value_degrees": 61.0}
{"angle": "O8-C9-N10", "value_degrees": 121.0}

**FC(F)[C@H]1CC[C@H]([C@H]2CO2)C1**

{"bond": "F1-C2", "length_angstrom": 1.362}
{"bond": "C2-F3", "length_angstrom": 1.366}
{"bond": "C2-C4", "length_angstrom": 1.503}
{"bond": "C4-C5", "length_angstrom": 1.544}
{"bond": "C5-C6", "length_angstrom": 1.530}
{"bond": "C6-C7", "length_angstrom": 1.532}
{"bond": "C7-C8", "length_angstrom": 1.509}
{"bond": "C8-C9", "length_angstrom": 1.460}
{"bond": "C9-O10", "length_angstrom": 1.431}
{"bond": "C7-C11", "length_angstrom": 1.533}
{"bond": "C11-C4", "length_angstrom": 1.544}
{"bond": "O10-C8", "length_angstrom": 1.435}

{"angle": "F1-C2-F3", "value_degrees": 106.4}
{"angle": "F1-C2-C4", "value_degrees": 110.6}
{"angle": "F3-C2-C4", "value_degrees": 110.8}
{"angle": "C2-C4-C5", "value_degrees": 111.3}
{"angle": "C2-C4-C11", "value_degrees": 112.0}
{"angle": "C5-C4-C11", "value_degrees": 106.1}
{"angle": "C4-C5-C6", "value_degrees": 104.7}
{"angle": "C5-C6-C7", "value_degrees": 103.4}
{"angle": "C6-C7-C8", "value_degrees": 110.7}
{"angle": "C6-C7-C11", "value_degrees": 102.5}
{"angle": "C8-C7-C11", "value_degrees": 113.3}
{"angle": "C7-C8-C9", "value_degrees": 123.8}
{"angle": "C7-C8-O10", "value_degrees": 117.5}
{"angle": "C9-C8-O10", "value_degrees": 59.3}